# Heats of reaction (computed, isolated molecules, 298.15 K, machine-learned potential, ±0.7 kcal/mol)

reaction                                                                                       type                                             heat of reaction (kcal/mol)  ΔG (kcal/mol)
Cc1c[nH]c(=O)nc1N + nitric acid (O[N+](=O)[O-]) = Cc1c(N)nc(=O)[nH]c1[N+](=O)[O-] + water (O)  nitration of the aromatic ring with nitric acid  -23.1                        -21.9
Cc1c[nH]c(=O)nc1N + chlorine (ClCl) = Cc1c(N)nc(=O)[nH]c1Cl + hydrogen chloride (Cl)           chlorination of the aromatic ring                -28.2                        -27.9